Enthalpies of isomers (calculated, isolated molecules, 298.15 K):

C5H4F2O2 (±0.4 kcal/mol)

| isomer | relative enthalpy (kcal/mol) |
| --- | --- |
| Oc1ccc(C(F)F)o1 | 0.0 |
| O=C(O)C=C=CC(F)F | 7.6 |
| O=C(O)C#CCC(F)F | 11.0 |
| C=CC(=O)C(=O)C(F)F | 13.0 |
| COc1c(F)coc1F | 33.7 |

C10H15F6NO (±0.3 kcal/mol)

| isomer | relative enthalpy (kcal/mol) |
| --- | --- |
| CC(C)CN[C@@H]1C[C@H](C(F)(F)F)[C@H]1OC(F)(F)F | 0.0 |
| CC(C)CN[C@@H]1C[C@@H](C(F)(F)F)[C@@H]1OC(F)(F)F | 0.8 |
| CC(C)CN[C@@H]1C[C@@H](C(F)(F)F)[C@H]1OC(F)(F)F | 2.4 |
| CC(C)CN[C@@H]1C[C@H](C(F)(F)F)[C@@H]1OC(F)(F)F | 3.7 |

C10H12Cl2O (±0.6 kcal/mol)

| isomer | relative enthalpy (kcal/mol) |
| --- | --- |
| ClC[C@@H](Cl)CCOc1ccccc1 | 0.0 |
| COc1ccc(CCC(Cl)Cl)cc1 | 3.0 |
| COC[C@@H](Cl)Cc1ccc(Cl)cc1 | 3.5 |